Geometry (calculated, gas phase, Å, at the energy minimum):

COC/N=C/C=C\CC(C)=O, C8H13NO2

24
COC/N=C/C=C\CC(C)=O
H -3.064 0.419 1.816
H -1.800 -0.408 0.884
C -0.031 0.916 -0.685
N 0.794 1.261 -1.597
C -1.492 1.705 1.164
H -0.036 -1.604 2.379
H 2.462 0.324 -2.332
H 0.688 -0.019 2.170
H 1.208 -2.994 -2.617
C -0.629 1.938 0.164
C 1.373 0.243 -2.420
C -1.994 0.366 1.624
H 2.656 -1.988 -2.836
C 1.566 -2.017 -2.927
C 0.056 -0.614 2.828
H -0.329 2.954 -0.057
H -0.292 -0.127 -0.527
H 0.508 -0.699 3.811
H -1.852 2.551 1.736
O -1.842 0.233 4.001
H 1.296 -1.849 -3.973
C -1.311 0.006 2.938
H 1.104 0.464 -3.460
O 0.961 -1.061 -2.085

Rotational constants (GHz): 1.959, 0.450, 0.392

COC/N=C\C=C\CC(C)=O, C8H13NO2

24
COC/N=C\C=C\CC(C)=O
C -0.483 0.024 0.310
O -1.357 -2.153 -2.814
H -1.875 1.639 -0.075
C 0.928 2.127 1.658
C -0.927 1.414 0.412
H 0.774 -4.177 -1.949
N -0.337 2.382 0.997
C -0.872 -2.816 -1.927
H 0.753 4.672 0.993
C -1.209 -0.887 -0.348
C -0.294 -4.186 -2.168
H -0.454 -4.477 -3.201
H 0.451 -0.266 0.776
H 0.836 1.328 2.394
O 1.358 3.247 2.371
H 2.015 5.142 2.158
C 1.646 4.342 1.524
H 2.418 4.074 0.795
H -1.510 -2.958 0.077
H -2.134 -0.583 -0.825
H 0.171 -2.505 -0.078
C -0.823 -2.320 -0.490
H 1.682 1.849 0.907
H -0.755 -4.912 -1.498

Rotational constants (GHz): 3.517, 0.303, 0.297